Reaction enthalpies from bond strengths, calculated (gas phase, 298.15 K, bond dissociation enthalpies in kcal/mol, machine-learned potential, ±0.5 kcal/mol)

CC(C)(N)CC(N)=O + ClCl (chlorine) → CC(C)(N)C(Cl)C(N)=O + Cl (hydrogen chloride); broken C-H in CC(C)(N)CC(N)=O 96.5, Cl-Cl in ClCl (chlorine) 57.8; formed C-Cl in CC(C)(N)C(Cl)C(N)=O 79.5, H-Cl in Cl (hydrogen chloride) 103.0; ΔH 154.3 - 182.5 = -28.2 kcal/mol